## Bond strengths (computed, isolated molecules, 298.15 K, some bonds left out, from a machine-learned potential, ±1.8 kJ/mol)

### C#CCc1ccno1

| bond | radicals formed | bond dissociation enthalpy (kJ/mol) |
| --- | --- | --- |
| C-H | [C]#CCc1ccno1 + [H] (hydrogen atom) | 559.8 |
| C-H | C#CCc1[c]cno1 + [H] (hydrogen atom) | 510.8 |
| C-H | C#CCc1c[c]no1 + [H] (hydrogen atom) | 488.8 |
| C-C | [C]#C + [CH2]c1ccno1 | 465.3 |
| C-C | C#C[CH2] + [c]1ccno1 | 414.6 |
| C-H | C#C[CH]c1ccno1 + [H] (hydrogen atom) | 336.2 |

### NCOC(=O)C(N)CN

| bond | radicals formed | bond dissociation enthalpy (kJ/mol) |
| --- | --- | --- |
| N-H | [NH]COC(=O)C(N)CN + [H] (hydrogen atom) | 432.6 |
| N-H | [NH]C(CN)C(=O)OCN + [H] (hydrogen atom) | 423.4 |
| N-H | [NH]CC(N)C(=O)OCN + [H] (hydrogen atom) | 420.9 |
| C-O | NC[O] + NCC(N)[C]=O | 410.4 |
| C-H | N[CH]OC(=O)C(N)CN + [H] (hydrogen atom) | 405.3 |
| C-H | N[CH]C(N)C(=O)OCN + [H] (hydrogen atom) | 381.0 |
| C-N | [NH2] (amino radical) + [CH2]OC(=O)C(N)CN | 379.3 |
| C-N | [CH2]C(N)C(=O)OCN + [NH2] (amino radical) | 365.2 |
| C-C | NCO[C]=O + N[CH]CN | 351.6 |
| C-H | NCOC(=O)[C](N)CN + [H] (hydrogen atom) | 341.3 |
| C-N | NC[CH]C(=O)OCN + [NH2] (amino radical) | 334.9 |
| C-C | N[CH]C(=O)OCN + [CH2]N | 263.4 |

### C=CCCC(F)C=O

| bond | radicals formed | bond dissociation enthalpy (kJ/mol) |
| --- | --- | --- |
| C-H | [CH]=CCCC(F)C=O + [H] (hydrogen atom) | 466.1 |
| C-H | C=[C]CCC(F)C=O + [H] (hydrogen atom) | 451.9 |
| C-F | C=CCC[CH]C=O + [F] (fluorine atom) | 430.9 |
| C-C | [CH]=C (vinyl radical) + [CH2]CC(F)C=O | 423.1 |
| C-H | C=CC[CH]C(F)C=O + [H] (hydrogen atom) | 420.5 |
| C-H | C=CCCC(F)[C]=O + [H] (hydrogen atom) | 376.1 |
| C-H | C=CCC[C](F)C=O + [H] (hydrogen atom) | 364.5 |
| C-H | C=C[CH]CC(F)C=O + [H] (hydrogen atom) | 360.4 |
| C-C | [CH2]CC=C + O=C[CH]F | 346.0 |
| C-C | C=CCC[CH]F + [CH]=O (formyl radical) | 345.7 |
| C-C | [CH2]C=C (allyl radical) + [CH2]C(F)C=O | 319.4 |

### CC(C)CC=O

| bond | radicals formed | bond dissociation enthalpy (kJ/mol) |
| --- | --- | --- |
| C-H | [CH2]C(C)CC=O + [H] (hydrogen atom) | 425.9 |
| C-H | C[C](C)CC=O + [H] (hydrogen atom) | 404.2 |
| C-H | CC(C)[CH]C=O + [H] (hydrogen atom) | 380.4 |
| C-H | CC(C)C[C]=O + [H] (hydrogen atom) | 372.3 |
| C-C | [CH3] (methyl radical) + C[CH]CC=O | 369.8 |
| C-C | [CH2]C(C)C + [CH]=O (formyl radical) | 350.8 |
| C-C | C[CH]C (isopropyl radical) + [CH2]C=O | 339.8 |

### CC(N)(O)F

| bond | radicals formed | bond dissociation enthalpy (kJ/mol) |
| --- | --- | --- |
| C-F | C[C](N)O + [F] (fluorine atom) | 506.9 |
| O-H | CC(N)([O])F + [H] (hydrogen atom) | 446.6 |
| N-H | CC([NH])(O)F + [H] (hydrogen atom) | 440.4 |
| C-H | [CH2]C(N)(O)F + [H] (hydrogen atom) | 436.3 |
| C-O | C[C](N)F + [OH] (hydroxyl radical) | 435.4 |
| C-N | C[C](O)F + [NH2] (amino radical) | 396.1 |
| C-C | [CH3] (methyl radical) + N[C](O)F | 389.1 |

### C#CCN=CC

| bond | radicals formed | bond dissociation enthalpy (kJ/mol) |
| --- | --- | --- |
| C-H | [C]#CCN=CC + [H] (hydrogen atom) | 557.9 |
| C-C | [C]#C + [CH2]N=CC | 464.2 |
| C-H | C#CCN=[C]C + [H] (hydrogen atom) | 407.1 |
| C-C | [CH]=NCC#C + [CH3] (methyl radical) | 383.8 |
| C-H | C#CCN=C[CH2] + [H] (hydrogen atom) | 382.8 |
| C-H | C#C[CH]N=CC + [H] (hydrogen atom) | 334.4 |
| C-N | C#C[CH2] + CC=[N] | 256.9 |

### Fc1ccc(F)o1

| bond | radicals formed | bond dissociation enthalpy (kJ/mol) |
| --- | --- | --- |
| C-F | [F] (fluorine atom) + Fc1cc[c]o1 | 544.9 |
| C-H | Fc1[c]cc(F)o1 + [H] (hydrogen atom) | 510.7 |

### CON1CCN=N1

| bond | radicals formed | bond dissociation enthalpy (kJ/mol) |
| --- | --- | --- |
| C-H | [CH2]ON1CCN=N1 + [H] (hydrogen atom) | 412.1 |
| C-H | CON1[CH]CN=N1 + [H] (hydrogen atom) | 399.3 |
| C-H | CON1C[CH]N=N1 + [H] (hydrogen atom) | 356.4 |
| C-O | [CH3] (methyl radical) + [O]N1CCN=N1 | 227.7 |
| N-O | C[O] (methoxy radical) + C1CN=N[N]1 | 205.8 |